**Bond strengths (computed, isolated molecules, 298.15 K, from a machine-learned potential, ±2 kJ/mol)**

**CCOC=CC(N)=O**

bond: radicals formed; bond dissociation enthalpy (kJ/mol)
C-C: methyl radical, [CH3] + [CH2]OC=CC(N)=O; 377.7
C-O: ethyl radical, [CH2]C + NC(=O)C=C[O]; 272.6
C-O: CC[O] + [CH]=CC(N)=O; 431.2
C-C: [CH]=COCC + N[C]=O; 433.5
C-N: CCOC=C[C]=O + amino radical, [NH2]; 402.4
C-H: [CH2]COC=CC(N)=O + hydrogen atom, [H]; 430.5
C-H: C[CH]OC=CC(N)=O + hydrogen atom, [H]; 407.3
C-H: CCO[C]=CC(N)=O + hydrogen atom, [H]; 458.1
C-H: CCOC=[C]C(N)=O + hydrogen atom, [H]; 468.0
N-H: CCOC=CC([NH])=O + hydrogen atom, [H]; 461.3

**COc1cccc(NC(=O)CCl)c1**

C-O: methyl radical, [CH3] + [O]c1cccc(NC(=O)CCl)c1; 277.4
C-O: methoxy radical, C[O] + O=C(CCl)Nc1c[c]ccc1; 429.4
C-N: COc1c[c]ccc1 + [NH]C(=O)CCl; 475.9
C-N: COc1cccc([NH])c1 + O=[C]CCl; 358.1
C-C: COc1cccc(N[C]=O)c1 + [CH2]Cl; 356.8
C-Cl: [CH2]C(=O)Nc1cccc(OC)c1 + chlorine atom, [Cl]; 333.4
C-H: [CH2]Oc1cccc(NC(=O)CCl)c1 + hydrogen atom, [H]; 410.3
C-H: COc1[c]ccc(NC(=O)CCl)c1 + hydrogen atom, [H]; 477.4
C-H: COc1c[c]cc(NC(=O)CCl)c1 + hydrogen atom, [H]; 472.5
C-H: COc1cc[c]c(NC(=O)CCl)c1 + hydrogen atom, [H]; 478.7
N-H: COc1cccc([N]C(=O)CCl)c1 + hydrogen atom, [H]; 409.9
C-H: COc1cccc(NC(=O)[CH]Cl)c1 + hydrogen atom, [H]; 388.7
C-H: COc1[c]c(NC(=O)CCl)ccc1 + hydrogen atom, [H]; 472.2

**C#CC1CCCCC1C=C**

C-C: [C]#C + C=CC1[CH]CCCC1; 521.1
C-C: C#CC1[CH]CCCC1 + vinyl radical, [CH]=C; 420.4
C-H: [C]#CC1CCCCC1C=C + hydrogen atom, [H]; 555.4
C-H: C#C[C]1CCCCC1C=C + hydrogen atom, [H]; 367.1
C-H: C#CC1[CH]CCCC1C=C + hydrogen atom, [H]; 419.4
C-H: C#CC1C[CH]CCC1C=C + hydrogen atom, [H]; 416.0
C-H: C#CC1CC[CH]CC1C=C + hydrogen atom, [H]; 416.7
C-H: C#CC1CCC[CH]C1C=C + hydrogen atom, [H]; 416.6
C-H: C#CC1CCCC[C]1C=C + hydrogen atom, [H]; 354.7
C-H: C#CC1CCCCC1[C]=C + hydrogen atom, [H]; 453.6
C-H: [CH]=CC1CCCCC1C#C + hydrogen atom, [H]; 463.5

**FN1CCC(S)CC1**

F-N: fluorine atom, [F] + SC1CC[N]CC1; 301.9
C-S: FN1CC[CH]CC1 + sulfanyl radical, [SH]; 312.0
C-H: FN1[CH]CC(S)CC1 + hydrogen atom, [H]; 402.6
C-H: FN1C[CH]C(S)CC1 + hydrogen atom, [H]; 422.2
C-H: FN1CC[C](S)CC1 + hydrogen atom, [H]; 391.2
S-H: FN1CCC([S])CC1 + hydrogen atom, [H]; 367.8

**CCCC(C)c1ccccc1Cl**

C-C: methyl radical, [CH3] + [CH2]CC(C)c1ccccc1Cl; 375.4
C-C: ethyl radical, [CH2]C + [CH2]C(C)c1ccccc1Cl; 371.1
C-C: [CH2]CC + C[CH]c1ccccc1Cl; 317.9
C-C: CCC[CH]c1ccccc1Cl + methyl radical, [CH3]; 322.5
C-C: C[CH]CCC + Clc1[c]cccc1; 430.5
C-Cl: CCCC(C)c1[c]cccc1 + chlorine atom, [Cl]; 403.8
C-H: [CH2]CCC(C)c1ccccc1Cl + hydrogen atom, [H]; 424.3
C-H: C[CH]CC(C)c1ccccc1Cl + hydrogen atom, [H]; 413.0
C-H: CC[CH]C(C)c1ccccc1Cl + hydrogen atom, [H]; 412.8
C-H: CCC[C](C)c1ccccc1Cl + hydrogen atom, [H]; 385.4
C-H: [CH2]C(CCC)c1ccccc1Cl + hydrogen atom, [H]; 425.5
C-H: CCCC(C)c1[c]cccc1Cl + hydrogen atom, [H]; 468.0
C-H: CCCC(C)c1c[c]ccc1Cl + hydrogen atom, [H]; 473.0
C-H: CCCC(C)c1cc[c]cc1Cl + hydrogen atom, [H]; 473.2
C-H: CCCC(C)c1ccc[c]c1Cl + hydrogen atom, [H]; 476.8